Tautomeric equilibria (calculated, gas phase, 298.15 K, from a machine-learned potential, ±3 kJ/mol)

tautomer A	tautomer B	ΔH (A to B) (kJ/mol)	ΔG (A to B) (kJ/mol)
COC(=O)c1cccc(C(=O)CBr)c1	COC(=O)c1cccc(C(O)=CBr)c1	30.5	30.2